# Calculated conformers (gas phase, atoms numbered as in the SMILES, hydrogens last, machine-learned potential, ±0.1 kcal/mol)

## CP(C)CC(=N)CC(=O)O

conformer: shape | ΔE (kcal/mol)
1: C1-P2-C4-C5 -175°; P2-C4-C5-N6 101°; C4-C5-C7-C8 172°; C5-C7-C8-O9 -174°; C7-C8-O10-H22 -2°; hydrogen bond O10-H···N6 1.71 Å | 0.00
2: C1-P2-C4-C5 45°; P2-C4-C5-N6 88°; C4-C5-C7-C8 144°; C5-C7-C8-O9 -151°; C7-C8-O10-H22 -8°; hydrogen bond O10-H···N6 1.75 Å | 0.08
3: C1-P2-C4-C5 -56°; P2-C4-C5-N6 87°; C4-C5-C7-C8 151°; C5-C7-C8-O9 -154°; C7-C8-O10-H22 -9°; hydrogen bond O10-H···N6 1.73 Å | 0.08
4: C1-P2-C4-C5 -180°; P2-C4-C5-N6 -31°; C4-C5-C7-C8 173°; C5-C7-C8-O9 -174°; C7-C8-O10-H22 -3°; hydrogen bond O10-H···N6 1.71 Å | 0.68
5: C1-P2-C4-C5 179°; P2-C4-C5-N6 28°; C4-C5-C7-C8 69°; C5-C7-C8-O9 0°; C7-C8-O10-H22 -179° | 2.07

## CP(C)CC(=N)N

1: C1-P2-C4-C5 -171°; P2-C4-C5-N6 117°; C4-C5-N7-H17 168° | 0.00
2: C1-P2-C4-C5 -49°; P2-C4-C5-N6 87°; C4-C5-N7-H17 -32° | 0.88
3: C1-P2-C4-C5 -173°; P2-C4-C5-N6 116°; C4-C5-N7-H17 164° | 0.98
4: C1-P2-C4-C5 -53°; P2-C4-C5-N6 85°; C4-C5-N7-H17 26° | 1.09
5: C1-P2-C4-C5 40°; P2-C4-C5-N6 84°; C4-C5-N7-H17 162° | 2.20

18
CP(C)CC(=N)N conformer 1, 0.00 kcal/mol
C 1.9708 -0.1573 1.4533
P 1.0888 0.3290 -0.0794
C 0.9275 -1.3091 -0.8857
C -0.6216 0.4671 0.6237
C -1.6512 0.6490 -0.4588
N -2.6026 -0.1593 -0.7344
N -1.5248 1.8206 -1.1718
H 2.9970 -0.4279 1.2077
H 2.0017 0.6858 2.1422
H 1.4893 -1.0038 1.9451
H 0.2293 -1.2343 -1.7187
H 0.5646 -2.0672 -0.1894
H 1.8950 -1.6188 -1.2781
H -0.6297 1.3361 1.2849
H -0.8589 -0.4212 1.2111
H -2.6006 -0.9347 -0.0803
H -2.0798 1.8526 -2.0104
H -0.5947 2.1934 -1.2608

18
CP(C)CC(=N)N conformer 2, 0.88 kcal/mol
C -1.5515 -0.4456 1.2807
P -0.0885 0.6512 1.4194
C 1.2341 -0.6197 1.4167
C 0.0215 1.3122 -0.3195
C -0.0313 0.3002 -1.4284
N -1.0941 -0.1575 -1.9735
N 1.1890 -0.2260 -1.8033
H -1.6510 -0.9940 2.2171
H -2.4531 0.1528 1.1502
H -1.4677 -1.1535 0.4557
H 2.2083 -0.1355 1.3540
H 1.1371 -1.3284 0.5958
H 1.1890 -1.1534 2.3660
H 0.9403 1.9009 -0.3663
H -0.8102 2.0082 -0.4297
H -1.9130 0.2754 -1.5597
H 1.9877 0.3769 -1.7218
H 1.1535 -0.7639 -2.6534

18
CP(C)CC(=N)N conformer 3, 0.98 kcal/mol
C 1.7287 1.7820 0.3792
P 1.1358 0.0783 0.0499
C 0.5971 -0.3997 1.7351
C -0.5163 0.5016 -0.6745
C -1.3507 -0.7232 -0.9068
N -2.4434 -0.8704 -0.2605
N -0.8437 -1.5843 -1.8647
H 2.6493 1.7364 0.9599
H 1.9501 2.2827 -0.5625
H 0.9903 2.3664 0.9299
H -0.0319 0.3673 2.1884
H 1.4731 -0.5661 2.3610
H 0.0305 -1.3284 1.6856
H -0.3306 1.0027 -1.6272
H -1.0670 1.1730 -0.0176
H -2.8985 -1.7477 -0.5104
H -1.2278 -2.5137 -1.8718
H 0.1550 -1.5568 -1.9929

18
CP(C)CC(=N)N conformer 4, 1.09 kcal/mol
C 1.5181 0.8463 -1.1084
P 1.0618 -0.8830 -0.7039
C 1.3211 -0.8231 1.1143
C -0.7943 -0.7946 -0.8152
C -1.4625 0.2770 -0.0011
N -1.6447 1.4912 -0.3604
N -1.9228 -0.1306 1.2324
H 0.9823 1.5737 -0.4982
H 1.3183 1.0428 -2.1616
H 2.5898 0.9611 -0.9478
H 2.3935 -0.7741 1.3009
H 0.9511 -1.7388 1.5770
H 0.8456 0.0407 1.5799
H -1.1761 -1.7798 -0.5420
H -1.0234 -0.6454 -1.8706
H -1.3250 1.6248 -1.3138
H -1.4623 -0.9097 1.6651
H -2.1704 0.6215 1.8534